# Tautomers, computed (isolated molecules, 298.15 K, from a machine-learned potential, ±2 kJ/mol)

tautomer A: tautomer B; ΔH (A to B) (kJ/mol); ΔG (A to B) (kJ/mol)
COC(O)=CC(=O)N(C)CCl: COC(=O)CC(=O)N(C)CCl; -32.7; -37.7
COC(=O)C=C(O)N(C)CCl: COC(=O)CC(=O)N(C)CCl; -19.0; -25.0
COC(O)=CC(=O)N(C)CF: COC(=O)CC(=O)N(C)CF; -31.6; -35.4
COC(=O)C=C(O)N(C)CF: COC(=O)CC(=O)N(C)CF; -17.8; -22.1
COC(=O)C=C(O)N(C)CN: COC(=O)CC(=O)N(C)CN; -22.7; -24.0
COC(O)=CC(=O)N(C)CN: COC(=O)CC(=O)N(C)CN; -38.0; -37.6
COC(=O)C=C(O)N(C)CNC(C)=O: COC(=O)CC(=O)N(C)CNC(C)=O; -22.2; -23.6
COC(O)=CC(=O)N(C)CN=C(C)O: COC(=O)CC(=O)N(C)CNC(C)=O; -94.5; -98.4
COC(O)=CC(=O)N(C)CNC(C)=O: COC(=O)CC(=O)N(C)CNC(C)=O; -33.6; -34.6
COC(=O)C=C(O)N(C)CN=C(C)O: COC(=O)CC(=O)N(C)CNC(C)=O; -78.6; -85.3
COC(=O)C=C(O)N(C)CO: COC(=O)CC(=O)N(C)CO; -28.0; -29.3
COC(O)=CC(=O)N(C)CO: COC(=O)CC(=O)N(C)CO; -39.7; -40.7
C=C(O)OCN(C)C(=O)C=C(O)OC: COC(=O)CC(=O)N(C)COC(C)=O; -148.8; -149.1
COC(O)=CC(=O)N(C)COC(C)=O: COC(=O)CC(=O)N(C)COC(C)=O; -41.2; -38.7
COC(=O)C=C(O)N(C)COC(C)=O: COC(=O)CC(=O)N(C)COC(C)=O; -28.7; -28.4
C=C(O)OCN(C)C(=O)CC(=O)OC: COC(=O)CC(=O)N(C)COC(C)=O; -113.9; -110.6
COC(O)=CC(=O)N(C)CS: COC(=O)CC(=O)N(C)CS; -31.4; -33.4
COC(=O)C=C(O)N(C)CS: COC(=O)CC(=O)N(C)CS; -19.0; -22.2
COC(O)=CC(=O)N(C)CS(C)(=O)=O: COC(=O)CC(=O)N(C)CS(C)(=O)=O; -34.6; -37.2
COC(=O)C=C(O)N(C)CS(C)(=O)=O: COC(=O)CC(=O)N(C)CS(C)(=O)=O; -25.1; -28.7
COC(=O)C=C(O)N(C)CSC: COC(=O)CC(=O)N(C)CSC; -21.3; -24.3
COC(O)=CC(=O)N(C)CSC: COC(=O)CC(=O)N(C)CSC; -47.0; -46.1
COC(O)=CN(C)C(=O)CC(=O)O: COC(=O)CN(C)C(=O)CC(=O)O; -103.5; -103.0
COC(=O)CN(C)C(=O)C=C(O)O: COC(=O)CN(C)C(=O)CC(=O)O; -34.7; -37.3
COC(=O)CN(C)C(O)=CC(=O)O: COC(=O)CN(C)C(=O)CC(=O)O; -25.2; -28.6
COC(O)=CN(C)C(O)=CC(=O)O: COC(=O)CN(C)C(=O)CC(=O)O; -126.1; -129.4
COC(O)=CN(C)C(=O)C=C(C)O: COC(=O)CN(C)C(=O)CC(C)=O; -105.9; -108.4
C=C(O)CC(=O)N(C)CC(=O)OC: COC(=O)CN(C)C(=O)CC(C)=O; -46.9; -48.5
COC(=O)CN(C)C(O)=CC(C)=O: COC(=O)CN(C)C(=O)CC(C)=O; -13.3; -14.5
COC(=O)CN(C)C(=O)C=C(C)O: COC(=O)CN(C)C(=O)CC(C)=O; 4.4; 2.3
COC(O)=CN(C)C(O)=CC(C)C: COC(=O)CN(C)C(=O)CC(C)C; -206.5; -204.4
COC(=O)CN(C)C(O)=CC(C)C: COC(=O)CN(C)C(=O)CC(C)C; -99.9; -102.3
COC(O)=CN(C)C(=O)CC(C)C: COC(=O)CN(C)C(=O)CC(C)C; -92.7; -93.6